Calculated bond lengths and angles (isolated molecules, atoms numbered as in the SMILES, hydrogens last)

**Clc1ccc(N2C[C@H]2c2ccco2)cc1**

| bond | length (Å) |
| --- | --- |
| Cl1-C2 | 1.732 |
| C2:C3 | 1.387 |
| C3:C4 | 1.390 |
| C4:C5 | 1.393 |
| C5-N6 | 1.411 |
| N6-C7 | 1.454 |
| C7-C8 | 1.494 |
| C8-C9 | 1.468 |
| C9:C10 | 1.356 |
| C10:C11 | 1.433 |
| C11:C12 | 1.354 |
| C12:O13 | 1.362 |
| C5:C14 | 1.395 |
| C14:C15 | 1.388 |
| C15:C2 | 1.389 |
| C8-N6 | 1.452 |
| O13:C9 | 1.362 |

| angle | value (degrees) |
| --- | --- |
| Cl1-C2-C3 | 119.6 |
| Cl1-C2-C15 | 119.6 |
| C3-C2-C15 | 120.8 |
| C2-C3-C4 | 119.5 |
| C3-C4-C5 | 120.3 |
| C4-C5-N6 | 120.7 |
| C4-C5-C14 | 119.5 |
| N6-C5-C14 | 119.7 |
| C5-N6-C7 | 118.9 |
| C5-N6-C8 | 117.9 |
| C7-N6-C8 | 61.9 |
| N6-C7-C8 | 59.0 |
| C7-C8-C9 | 122.3 |
| C7-C8-N6 | 59.1 |

**FC(F)(F)O[C@H]1C[N@]1[SiH3]**

| bond | length (Å) |
| --- | --- |
| F1-C2 | 1.340 |
| C2-F3 | 1.318 |
| C2-F4 | 1.333 |
| C2-O5 | 1.344 |
| O5-C6 | 1.411 |
| C6-C7 | 1.466 |
| C7-N8 | 1.470 |
| N8-Si9 | 1.732 |
| N8-C6 | 1.427 |

| angle | value (degrees) |
| --- | --- |
| F1-C2-F3 | 108.3 |
| F1-C2-F4 | 106.5 |
| F1-C2-O5 | 112.0 |
| F3-C2-F4 | 108.8 |
| F3-C2-O5 | 108.2 |
| F4-C2-O5 | 112.8 |
| C2-O5-C6 | 114.4 |
| O5-C6-C7 | 116.3 |
| O5-C6-N8 | 116.5 |
| C7-C6-N8 | 61.1 |
| C6-C7-N8 | 58.2 |
| C7-N8-Si9 | 123.7 |
| C7-N8-C6 | 60.8 |
| Si9-N8-C6 | 123.0 |

**FC(F)(F)O[N@]1C[C@H]1Cc1ccccc1**

| bond | length (Å) |
| --- | --- |
| F1-C2 | 1.330 |
| C2-F3 | 1.329 |
| C2-F4 | 1.323 |
| C2-O5 | 1.353 |
| O5-N6 | 1.452 |
| N6-C7 | 1.474 |
| C7-C8 | 1.480 |
| C8-C9 | 1.506 |
| C9-C10 | 1.506 |
| C10:C11 | 1.397 |
| C11:C12 | 1.389 |
| C12:C13 | 1.392 |
| C13:C14 | 1.389 |
| C14:C15 | 1.392 |
| C8-N6 | 1.467 |
| C15:C10 | 1.393 |

| angle | value (degrees) |
| --- | --- |
| F1-C2-F3 | 107.4 |
| F1-C2-F4 | 108.7 |
| F1-C2-O5 | 112.7 |
| F3-C2-F4 | 108.6 |
| F3-C2-O5 | 112.8 |
| F4-C2-O5 | 106.5 |
| C2-O5-N6 | 108.1 |
| O5-N6-C7 | 107.9 |
| O5-N6-C8 | 107.5 |
| C7-N6-C8 | 60.4 |
| N6-C7-C8 | 59.5 |
| C7-C8-C9 | 122.3 |
| C7-C8-N6 | 60.0 |
| C9-C8-N6 | 115.2 |